Calculated positions (Å) and forces (eV/Å, ±0.009), distorted molecules. Atoms in the order of the SMILES, hydrogens last

# O=C(Cc1ccccc1)O/N=C\CCO

Energy above the relaxed shape: 5.006 eV

| atom | x (Å) | y (Å) | z (Å) | Fx (eV/Å) | Fy (eV/Å) | Fz (eV/Å) |
| --- | --- | --- | --- | --- | --- | --- |
| O1 | 2.414 | -0.552 | -2.737 | 2.610 | -0.644 | -1.754 |
| C2 | 1.430 | -0.689 | -2.138 | -1.780 | -0.795 | 2.420 |
| C3 | 0.851 | -1.984 | -1.496 | -2.163 | 0.835 | -0.813 |
| C4 | 0.197 | -1.825 | -0.161 | 3.935 | 1.769 | 4.318 |
| C5 | 1.118 | -1.556 | 1.034 | -0.633 | -1.983 | -2.960 |
| C6 | 0.566 | -1.341 | 2.276 | 4.782 | 0.278 | -0.673 |
| C7 | -0.762 | -1.305 | 2.426 | -3.985 | 1.414 | 3.872 |
| C8 | -1.724 | -1.375 | 1.465 | 2.486 | -1.796 | -2.709 |
| C9 | -1.098 | -1.711 | 0.171 | -4.852 | 0.346 | -2.223 |
| O10 | 0.643 | 0.373 | -1.817 | -0.614 | -0.368 | -0.051 |
| N11 | 1.119 | 1.537 | -2.441 | -3.772 | 4.990 | 3.461 |
| C12 | 0.344 | 2.618 | -1.791 | 1.637 | -6.887 | -2.030 |
| C13 | -0.816 | 2.318 | -0.700 | 5.977 | 11.532 | -1.482 |
| C14 | -0.043 | 2.103 | 0.473 | -4.883 | 7.941 | 5.757 |
| O15 | -1.159 | 2.069 | 1.609 | 1.892 | -1.964 | -1.703 |
| H16 | 0.018 | -2.271 | -2.160 | 0.374 | -0.074 | -0.189 |
| H17 | 1.528 | -2.798 | -1.467 | 1.021 | -0.379 | -0.235 |
| H18 | 2.198 | -1.816 | 0.862 | -1.021 | 0.859 | 0.412 |
| H19 | 1.333 | -1.124 | 3.071 | -1.413 | -0.449 | -0.449 |
| H20 | -1.149 | -1.107 | 3.453 | 0.441 | -0.200 | -0.677 |
| H21 | -2.790 | -1.432 | 1.667 | 0.377 | 0.243 | -0.270 |
| H22 | -1.786 | -1.836 | -0.756 | 0.721 | 0.186 | 1.692 |
| H23 | 0.672 | 3.492 | -2.239 | 0.123 | 1.939 | -0.341 |
| H24 | -1.216 | 1.554 | -0.983 | -5.254 | -8.307 | -3.235 |
| H25 | -1.423 | 3.334 | -0.709 | 0.887 | -2.575 | 0.407 |
| H26 | 0.629 | 1.435 | 0.578 | 3.951 | -5.460 | 0.263 |
| H27 | 0.425 | 3.024 | 0.953 | -0.128 | -0.699 | -1.601 |
| H28 | -1.282 | 1.109 | 1.538 | -0.718 | 0.247 | 0.792 |

# COCc1ccc(C#N)[nH]1

Energy above the relaxed shape: 1.056 eV

| atom | x (Å) | y (Å) | z (Å) | Fx (eV/Å) | Fy (eV/Å) | Fz (eV/Å) |
| --- | --- | --- | --- | --- | --- | --- |
| C1 | 0.593 | 2.265 | -0.981 | 1.070 | 3.348 | 0.306 |
| O2 | 1.430 | 1.208 | -1.294 | -0.207 | -1.167 | 0.561 |
| C3 | 1.715 | 0.424 | -0.114 | -2.769 | -4.282 | -5.122 |
| C4 | 0.485 | -0.357 | 0.402 | 2.310 | 2.050 | -4.228 |
| C5 | 0.012 | -0.519 | 1.594 | -1.869 | -1.979 | 5.087 |
| C6 | -1.118 | -1.396 | 1.538 | -0.951 | 0.138 | -2.273 |
| C7 | -1.347 | -1.608 | 0.144 | -0.200 | 0.035 | 2.789 |
| C8 | -2.385 | -2.290 | -0.527 | -1.842 | -1.480 | -1.845 |
| N9 | -3.199 | -2.866 | -1.175 | 1.923 | 1.437 | 1.699 |
| N10 | -0.356 | -0.958 | -0.477 | 1.300 | 0.520 | -2.745 |
| H11 | -0.358 | 2.007 | -0.512 | -0.078 | -0.249 | -0.328 |
| H12 | 1.153 | 2.949 | -0.213 | -1.025 | -0.914 | -1.101 |
| H13 | 0.476 | 2.914 | -1.917 | -0.133 | -1.125 | 1.320 |
| H14 | 2.122 | 0.984 | 0.565 | 2.195 | 3.122 | 4.116 |
| H15 | 2.436 | -0.301 | -0.529 | -0.122 | 0.230 | 0.568 |
| H16 | 0.460 | -0.274 | 2.534 | 0.230 | 0.480 | 0.094 |
| H17 | -1.848 | -1.730 | 2.252 | 0.354 | 0.041 | 0.469 |
| H18 | -0.230 | -0.857 | -1.486 | -0.188 | -0.207 | 0.633 |

# C=C(CO/C=C\Cc1ccccc1)C1CC1

Energy above the relaxed shape: 0.293 eV

| atom | x (Å) | y (Å) | z (Å) | Fx (eV/Å) | Fy (eV/Å) | Fz (eV/Å) |
| --- | --- | --- | --- | --- | --- | --- |
| C1 | -0.464 | -1.820 | -0.308 | -0.027 | 0.021 | -0.004 |
| C2 | 0.680 | -2.478 | -0.130 | 0.004 | 0.006 | -0.001 |
| C3 | 2.017 | -1.851 | -0.424 | 0.013 | -0.019 | 0.013 |
| O4 | 1.957 | -0.468 | -0.711 | -0.002 | 0.008 | -0.013 |
| C5 | 1.876 | 0.326 | 0.394 | -0.002 | 0.023 | 0.041 |
| C6 | 1.450 | 1.587 | 0.342 | 0.005 | -0.017 | 0.006 |
| C7 | 0.942 | 2.264 | -0.893 | -0.026 | -0.007 | -0.016 |
| C8 | -0.448 | 2.837 | -0.729 | 0.036 | -0.037 | 0.002 |
| C9 | -1.428 | 2.150 | -0.011 | -0.132 | 0.281 | -0.113 |
| C10 | -2.714 | 2.666 | 0.108 | -1.158 | 1.218 | -0.323 |
| C11 | -3.120 | 3.912 | -0.477 | 6.531 | -2.616 | -0.633 |
| C12 | -2.069 | 4.576 | -1.197 | -1.648 | -0.113 | 0.588 |
| C13 | -0.786 | 4.055 | -1.317 | -0.208 | -0.100 | 0.139 |
| C14 | 0.779 | -3.873 | 0.369 | 0.015 | -0.027 | -0.003 |
| C15 | -0.327 | -4.519 | 1.143 | -0.005 | 0.034 | 0.011 |
| C16 | 0.933 | -4.107 | 1.854 | 0.004 | -0.023 | -0.022 |
| H17 | -0.467 | -0.798 | -0.660 | 0.001 | -0.016 | 0.011 |
| H18 | -1.417 | -2.292 | -0.115 | 0.014 | 0.003 | -0.004 |
| H19 | 2.693 | -2.029 | 0.421 | -0.007 | 0.002 | -0.010 |
| H20 | 2.461 | -2.325 | -1.301 | 0.003 | -0.001 | -0.003 |
| H21 | 2.215 | -0.129 | 1.320 | -0.006 | 0.007 | -0.022 |
| H22 | 1.468 | 2.149 | 1.266 | -0.001 | -0.006 | -0.005 |
| H23 | 0.949 | 1.548 | -1.717 | -0.007 | 0.009 | 0.009 |
| H24 | 1.617 | 3.073 | -1.179 | 0.014 | 0.009 | -0.006 |
| H25 | -1.176 | 1.211 | 0.465 | -0.043 | 0.010 | 0.011 |
| H26 | -3.460 | 2.120 | 0.669 | 0.056 | -0.146 | 0.066 |
| H27 | -4.038 | 4.284 | -0.386 | -3.493 | 1.414 | 0.340 |
| H28 | -2.310 | 5.524 | -1.656 | 0.134 | 0.067 | -0.082 |
| H29 | -0.032 | 4.603 | -1.869 | -0.060 | 0.014 | 0.007 |
| H30 | 1.365 | -4.536 | -0.259 | -0.008 | 0.012 | 0.011 |
| H31 | -1.215 | -3.937 | 1.335 | 0.011 | -0.010 | -0.005 |
| H32 | -0.498 | -5.572 | 0.987 | -0.006 | -0.015 | -0.005 |
| H33 | 0.874 | -3.235 | 2.488 | -0.001 | 0.019 | 0.017 |
| H34 | 1.612 | -4.877 | 2.185 | -0.002 | -0.001 | -0.003 |

# O=C(/C=C\[C@@H](O)CCO)[N+](=O)[O-]

Energy above the relaxed shape: 1.131 eV

| atom | x (Å) | y (Å) | z (Å) | Fx (eV/Å) | Fy (eV/Å) | Fz (eV/Å) |
| --- | --- | --- | --- | --- | --- | --- |
| O1 | 0.902 | 0.163 | -1.731 | 3.044 | -3.875 | 0.191 |
| C2 | 0.295 | 1.102 | -1.915 | -4.788 | 4.527 | 0.437 |
| C3 | -0.737 | 1.769 | -0.970 | 4.091 | -3.375 | -0.532 |
| C4 | -0.708 | 1.347 | 0.304 | -2.941 | 2.043 | -1.039 |
| C5 | -0.058 | 0.215 | 0.941 | 2.641 | 2.254 | -0.633 |
| O6 | -0.040 | 0.566 | 2.271 | -0.818 | 0.540 | 1.900 |
| C7 | -0.623 | -1.098 | 0.631 | -0.009 | -0.040 | -1.564 |
| C8 | 0.321 | -2.135 | 1.064 | -0.051 | -3.389 | -0.950 |
| O9 | 0.614 | -2.097 | 2.440 | 0.720 | -0.175 | 0.895 |
| N10 | 0.356 | 1.832 | -3.318 | 2.108 | -0.408 | -2.626 |
| O11 | -0.257 | 2.859 | -3.519 | -0.812 | 0.299 | 0.963 |
| O12 | 1.105 | 1.348 | -4.200 | -0.929 | -0.113 | 1.868 |
| H13 | -1.224 | 2.560 | -1.369 | -1.609 | 2.286 | -0.682 |
| H14 | -1.428 | 1.940 | 0.891 | 0.514 | -0.567 | 0.363 |
| H15 | 1.003 | 0.337 | 0.627 | -0.307 | -0.885 | -0.368 |
| H16 | 0.234 | -0.168 | 2.807 | 0.289 | -0.587 | 0.182 |
| H17 | -1.521 | -1.191 | 1.184 | -1.231 | -0.154 | 0.321 |
| H18 | -0.810 | -1.205 | -0.488 | 0.175 | 0.029 | 1.545 |
| H19 | -0.198 | -3.110 | 0.850 | 0.618 | 0.535 | 0.075 |
| H20 | 1.223 | -2.120 | 0.449 | 0.092 | 0.188 | 0.121 |
| H21 | 1.248 | -2.809 | 2.676 | -0.800 | 0.865 | -0.466 |